Computed forces (±0.009 eV/Å), one bond to hydrogen stretched or pressed. Atoms in the order of the SMILES, hydrogens last

molecule,bond,relaxed length (Å),length (Å),"force on H, away from its neighbour (eV/Å)",energy above the relaxed shape (eV)
CC(=O)NC=C=C[SiH3],Si8–H16,1.477,1.359,2.796,0.150
C=C[C@H](CCl)OC(=O)C[C@H]1CO1,C1–H14,1.079,1.187,-2.808,0.167